Relaxed molecules: calculated positions (Å); atoms in the order of the SMILES, hydrogens last

C1: at (-1.094, 1.272, 0.569)
C2: at (-0.927, 0.142, -0.131)
C3: at (-1.943, -0.338, -1.125)
C4: at (0.275, -0.683, 0.031)
C5: at (0.467, -1.742, -0.744)
O6: at (0.630, -2.681, -1.401)
C7: at (1.355, -0.332, 0.989)
N8: at (2.174, 0.852, 0.506)
O9: at (2.557, 0.833, -0.648)
O10: at (2.416, 1.723, 1.327)
H11: at (-1.991, 1.860, 0.436)
H12: at (-0.362, 1.643, 1.271)
H13: at (-1.506, -0.404, -2.123)
H14: at (-2.312, -1.329, -0.860)
H15: at (-2.787, 0.344, -1.168)
H16: at (0.966, -0.032, 1.957)
H17: at (2.080, -1.131, 1.113)

SMILES: C=C(C)C(=C=O)C[N+](=O)[O-]


C1: at (-0.097, -3.075, 3.042)
C2: at (0.363, -2.512, 1.925)
C3: at (-0.203, -1.275, 1.303)
C4: at (0.835, -0.161, 1.235)
C5: at (0.333, 1.133, 0.596)
N6: at (1.411, 2.096, 0.639)
O7: at (-0.791, 1.527, 1.387)
C8: at (-0.073, 0.920, -0.853)
C9: at (0.900, 0.884, -1.854)
C10: at (0.543, 0.657, -3.178)
C11: at (-0.790, 0.456, -3.520)
C12: at (-1.763, 0.481, -2.529)
C13: at (-1.407, 0.709, -1.202)
H14: at (0.355, -3.966, 3.452)
H15: at (-0.942, -2.655, 3.571)
H16: at (1.215, -2.960, 1.423)
H17: at (-1.071, -0.938, 1.870)
H18: at (-0.544, -1.504, 0.289)
H19: at (1.175, 0.081, 2.245)
H20: at (1.706, -0.489, 0.666)
H21: at (1.630, 2.309, 1.604)
H22: at (1.147, 2.956, 0.175)
H23: at (-1.144, 2.337, 1.008)
H24: at (1.935, 1.040, -1.587)
H25: at (1.307, 0.636, -3.943)
H26: at (-1.067, 0.278, -4.549)
H27: at (-2.800, 0.319, -2.784)
H28: at (-2.165, 0.713, -0.433)

SMILES: C=CCC[C@](N)(O)c1ccccc1


C1: at (3.715, -1.146, 1.119)
C2: at (2.411, -0.511, 0.709)
O3: at (2.155, 0.646, 0.989)
C4: at (1.487, -1.394, -0.042)
C5: at (0.297, -1.041, -0.557)
C6: at (-0.352, 0.270, -0.502)
C7: at (-1.259, 0.660, -1.655)
C8: at (-1.855, 0.300, -0.339)
C9: at (-2.443, 1.381, 0.536)
C10: at (-3.832, 1.674, 0.173)
N11: at (-4.928, 1.886, -0.128)
H12: at (4.247, -1.506, 0.237)
H13: at (4.326, -0.424, 1.651)
H14: at (3.522, -2.012, 1.754)
H15: at (1.819, -2.416, -0.183)
H16: at (-0.262, -1.810, -1.081)
H17: at (0.201, 1.060, -0.022)
H18: at (-1.259, 1.700, -1.943)
H19: at (-1.363, -0.042, -2.468)
H20: at (-2.351, -0.659, -0.274)
H21: at (-1.861, 2.297, 0.441)
H22: at (-2.416, 1.087, 1.586)

SMILES: CC(=O)/C=C\[C@H]1C[C@@H]1CC#N